Computed acidities (gas phase, 298.15 K, from a machine-learned potential, ±0.5 kcal/mol)

OCC1CCCC(C2CC2)O1

ion formed: atom | deprotonation enthalpy (kcal/mol)
- [O-]CC1CCCC(C2CC2)O1: O | 375.1

CN(C)CC(N)N=O

- CN(C)CC([NH-])N=O: N | 372.4